# Geometry and vibrations, computed (gas phase, Å, at the energy minimum)

## Clc1cc(Cc2ccccc2)[nH]n1, C10H9ClN2

Vibrational wavenumbers, cm⁻¹: 12, 23, 58, 151, 188, 237, 316, 334, 382, 410, 460, 512, 538, 603, 628, 668, 681, 708, 717, 787, 795, 835, 863, 931, 942, 980, 990, 1009, 1019, 1038, 1050, 1100, 1123, 1174, 1183, 1200, 1201, 1232, 1291, 1317, 1336, 1364, 1412, 1432, 1483, 1489, 1508, 1534, 1598, 1634, 1655, 3049, 3095, 3173, 3174, 3190, 3199, 3211, 3278, 3660
Zero-point energy: 4.659 eV
Entropy at 298.15 K (vibrations below 60 cm^-1 counted as 60): 436.1 J/(mol K)
Rotational constants (GHz): 2.325, 0.296, 0.291

22
Clc1cc(Cc2ccccc2)[nH]n1
N -0.552 1.792 0.154
H 0.062 -1.940 -3.378
N -0.659 3.094 0.484
C -1.351 1.745 2.182
H 2.491 -2.032 -2.914
C -0.450 -1.314 -1.391
Cl -1.466 4.502 2.562
C 1.801 -1.742 -2.136
C 0.437 -1.689 -2.396
H -1.513 -1.277 -1.595
C -1.149 3.054 1.711
C 1.386 -1.045 0.133
H -1.734 1.440 3.138
H -0.160 1.540 -0.736
C -0.947 0.947 1.132
C -0.942 -0.541 0.957
H -1.951 -0.876 0.709
H -0.680 -0.999 1.910
H 3.333 -1.461 -0.657
C 0.014 -0.991 -0.118
C 2.273 -1.420 -0.867
H 1.757 -0.787 1.117

## O=Cc1cccc([C@H](O)[C@]2(Sc3nnn[nH]3)CC[C@H](C(F)F)C2)c1, C15H16F2N4O2S

Vibrational wavenumbers, cm⁻¹: 18, 29, 44, 67, 69, 88, 99, 118, 124, 140, 160, 172, 210, 222, 236, 246, 260, 266, 281, 303, 306, 330, 347, 392, 414, 430, 451, 474, 522, 533, 546, 605, 633, 655, 660, 688, 690, 713, 724, 741, 789, 798, 800, 829, 868, 896, 938, 947, 952, 966, 982, 1007, 1010, 1014, 1019, 1025, 1037, 1058, 1072, 1090, 1092, 1106, 1112, 1115, 1136, 1144, 1172, 1179, 1186, 1204, 1234, 1249, 1251, 1265, 1286, 1308, 1310, 1316, 1322, 1344, 1346, 1354, 1367, 1382, 1394, 1398, 1411, 1415, 1425, 1479, 1489, 1495, 1511, 1518, 1520, 1634, 1653, 1729, 2979, 3012, 3056, 3065, 3073, 3084, 3098, 3112, 3129, 3152, 3180, 3182, 3197, 3211, 3500, 3833
Zero-point energy: 8.357 eV
Entropy at 298.15 K (vibrations below 60 cm^-1 counted as 60): 633.2 J/(mol K)
Rotational constants (GHz): 0.371, 0.170, 0.155

40
O=Cc1cccc([C@H](O)[C@]2(Sc3nnn[nH]3)CC[C@H](C(F)F)C2)c1
H -1.612 2.966 3.790
C 1.643 -0.499 0.468
N -0.807 0.663 -2.872
H 2.566 -0.261 -0.072
H 0.579 3.666 1.325
C -0.438 0.679 1.432
H -1.249 0.301 0.818
O 0.652 -1.287 -4.542
N -2.094 0.462 -3.173
H 0.839 3.234 3.010
C 0.853 -1.497 -0.347
N -2.776 0.897 -2.164
C 0.244 -2.277 -3.965
C 0.211 -2.391 -2.497
C -0.738 2.073 2.001
H 2.020 1.237 2.447
H -1.487 -3.942 -0.015
C -0.051 -2.376 0.261
C -0.667 -3.281 -1.885
H -0.162 -2.358 1.336
C -0.728 1.226 -1.653
H -1.458 2.582 1.359
C -1.351 1.994 3.372
F -2.477 1.232 3.350
N -1.958 1.396 -1.204
O 1.949 -1.007 1.758
H 1.686 -0.863 -2.221
C 0.989 -1.527 -1.726
C 0.888 0.825 0.692
H -0.258 -0.025 2.246
C -0.796 -3.269 -0.500
S 0.763 1.740 -0.911
C 1.660 1.804 1.590
H -0.079 0.317 -3.489
F -0.492 1.392 4.248
C 0.611 2.833 2.023
H -0.158 -3.128 -4.535
H 2.520 2.250 1.089
H -1.262 -3.954 -2.489
H 2.427 -1.832 1.647

## O=Cc1cccc([C@H](O)[C@]2(Sc3nnn[nH]3)CC[C@@H](C(F)F)C2)c1, C15H16F2N4O2S

Vibrational wavenumbers, cm⁻¹: 18, 37, 42, 64, 73, 85, 101, 119, 128, 142, 166, 168, 205, 230, 242, 247, 267, 276, 282, 303, 315, 333, 357, 374, 384, 431, 446, 468, 485, 526, 549, 568, 608, 634, 660, 679, 694, 704, 724, 740, 779, 796, 814, 845, 871, 893, 939, 947, 952, 959, 999, 1007, 1010, 1015, 1025, 1034, 1059, 1072, 1077, 1088, 1091, 1106, 1111, 1115, 1124, 1135, 1161, 1174, 1186, 1224, 1230, 1253, 1257, 1267, 1293, 1307, 1309, 1314, 1316, 1325, 1345, 1362, 1368, 1377, 1384, 1394, 1399, 1415, 1456, 1479, 1491, 1498, 1510, 1516, 1520, 1634, 1654, 1729, 2980, 3013, 3052, 3066, 3070, 3082, 3110, 3113, 3128, 3138, 3180, 3181, 3197, 3212, 3512, 3834
Zero-point energy: 8.353 eV
Entropy at 298.15 K (vibrations below 60 cm^-1 counted as 60): 633.1 J/(mol K)
Rotational constants (GHz): 0.363, 0.177, 0.154

40
O=Cc1cccc([C@H](O)[C@]2(Sc3nnn[nH]3)CC[C@@H](C(F)F)C2)c1
C 0.243 -0.299 -3.429
H 1.949 -0.081 2.980
H 2.195 -1.649 2.207
C 1.248 0.234 -1.287
N -2.414 0.670 0.386
C 0.468 1.994 -2.747
C 0.063 1.055 -3.691
H -0.280 -0.734 3.741
F -2.312 -2.582 3.701
H -0.825 3.252 -0.458
N -3.198 1.323 -0.508
C -1.331 1.412 0.527
F -2.755 -2.815 1.573
C 0.296 -1.514 3.242
H 1.420 2.331 -0.860
C 0.800 -0.443 1.134
H -0.096 3.736 -3.963
H -0.080 -1.038 -4.148
C 0.821 -0.706 -2.232
N -2.646 2.430 -0.885
C -2.041 -2.075 2.464
H -1.053 -1.240 0.255
H 2.504 0.609 0.389
C 0.153 3.420 -2.939
S 0.010 1.159 1.612
C 1.849 -0.192 0.032
H -2.411 -1.051 2.421
C 1.087 1.582 -1.567
H -0.410 1.380 -4.609
C -0.570 -2.208 2.175
O 2.584 -1.402 -0.099
H 3.252 -1.270 -0.775
C -0.186 -1.573 0.820
H -0.362 -3.278 2.154
C 1.447 -0.896 2.454
H 0.950 -1.759 -2.026
N -1.476 2.505 -0.241
O 0.122 4.219 -2.022
H 0.348 -2.303 0.214
H 0.638 -2.206 4.006

## O=Cc1cccc([C@H](O)[C@@]2(Sc3nnn[nH]3)CC[C@H](C(F)F)C2)c1, C15H16F2N4O2S

Vibrational wavenumbers, cm⁻¹: 15, 25, 37, 52, 57, 62, 81, 103, 118, 128, 159, 196, 207, 229, 238, 252, 259, 264, 282, 300, 335, 363, 376, 408, 429, 439, 458, 494, 529, 564, 569, 576, 587, 631, 660, 664, 689, 701, 717, 731, 741, 803, 813, 838, 882, 891, 924, 941, 945, 962, 1001, 1006, 1015, 1016, 1024, 1026, 1055, 1061, 1066, 1078, 1086, 1097, 1106, 1132, 1132, 1145, 1168, 1183, 1188, 1222, 1238, 1250, 1256, 1263, 1300, 1310, 1315, 1322, 1326, 1336, 1347, 1357, 1360, 1372, 1393, 1408, 1412, 1447, 1474, 1484, 1489, 1498, 1509, 1518, 1523, 1635, 1655, 1755, 2933, 3027, 3047, 3054, 3060, 3072, 3087, 3105, 3125, 3132, 3174, 3180, 3195, 3210, 3566, 3660
Zero-point energy: 8.351 eV
Entropy at 298.15 K (vibrations below 60 cm^-1 counted as 60): 640.5 J/(mol K)
Rotational constants (GHz): 0.300, 0.161, 0.126

40
O=Cc1cccc([C@H](O)[C@@]2(Sc3nnn[nH]3)CC[C@H](C(F)F)C2)c1
O -1.708 0.242 -1.849
H 0.027 0.766 2.166
C -1.438 -1.242 0.060
H -1.209 2.755 -0.845
H 3.850 -0.234 -1.621
H -0.406 3.599 1.984
N 2.955 -0.414 -3.460
O -0.409 -5.832 -0.843
H 0.500 4.320 -0.077
H 0.185 2.255 -1.780
N 2.980 -0.231 -2.125
C -0.395 1.490 1.466
H -2.063 -0.721 2.048
F 2.054 4.091 2.508
N 0.924 -0.127 -2.726
H -0.875 0.067 -2.320
N 1.723 -0.340 -3.809
H -1.157 -4.868 1.435
C -1.064 -2.295 -0.770
H -0.386 -4.372 -2.229
C -0.286 1.039 -0.009
H -2.364 0.667 -0.020
C -1.737 -1.519 1.393
H -1.451 1.582 1.716
H 2.252 2.142 2.164
C -0.555 -4.680 -1.182
C 0.287 2.874 1.558
C -0.962 -3.589 -0.269
C -1.242 -3.854 1.072
H -1.878 -3.006 2.934
C -0.191 2.364 -0.766
H 1.724 3.064 -0.057
H -0.861 -2.110 -1.818
C -1.638 -2.815 1.898
F 1.109 2.551 3.739
S 1.327 0.141 -0.006
C 0.666 3.264 0.118
C 1.485 2.857 2.467
C 1.724 -0.058 -1.680
C -1.494 0.177 -0.466

## COc1cc(C2CC2)[nH]n1, C7H10N2O

Vibrational wavenumbers, cm⁻¹: 10, 80, 136, 151, 195, 248, 318, 361, 404, 464, 484, 643, 686, 709, 729, 771, 795, 826, 919, 924, 988, 1026, 1058, 1063, 1081, 1094, 1123, 1171, 1187, 1193, 1208, 1229, 1240, 1269, 1408, 1448, 1462, 1475, 1494, 1503, 1513, 1538, 1570, 1625, 3047, 3120, 3148, 3152, 3164, 3169, 3237, 3250, 3272, 3695
Zero-point energy: 4.530 eV
Entropy at 298.15 K (vibrations below 60 cm^-1 counted as 60): 401.3 J/(mol K)
Rotational constants (GHz): 4.342, 0.700, 0.635

20
COc1cc(C2CC2)[nH]n1
N 0.890 0.552 -1.640
H -0.819 3.495 -3.154
O -0.794 2.178 -1.637
H -0.227 -0.218 2.910
C 0.323 -0.539 0.264
C 0.113 -1.226 2.730
C 0.461 -1.569 1.303
H 0.723 -1.656 3.509
H 0.817 2.955 -2.686
N 1.174 -0.462 -0.781
H -0.776 -3.188 2.191
C -0.586 0.485 0.097
H 1.286 -2.252 1.157
C -0.779 -2.138 1.946
C -0.176 1.116 -1.097
C -0.214 2.648 -2.848
H -0.234 1.871 -3.610
H 1.958 -1.055 -0.974
H -1.419 0.748 0.723
H -1.722 -1.746 1.598

## CS(=O)(=O)Cc1nccnc1NN, C6H10N4O2S

Vibrational wavenumbers, cm⁻¹: 40, 75, 102, 129, 167, 176, 196, 218, 251, 284, 318, 346, 356, 448, 481, 492, 523, 568, 599, 627, 702, 708, 778, 818, 853, 859, 908, 922, 976, 978, 988, 993, 1104, 1114, 1153, 1182, 1228, 1238, 1272, 1305, 1345, 1356, 1367, 1374, 1433, 1440, 1457, 1459, 1495, 1536, 1593, 1622, 1707, 3064, 3066, 3144, 3172, 3183, 3185, 3209, 3466, 3542, 3551
Zero-point energy: 4.850 eV
Entropy at 298.15 K (vibrations below 60 cm^-1 counted as 60): 463.2 J/(mol K)
Rotational constants (GHz): 1.160, 0.557, 0.421

23
CS(=O)(=O)Cc1nccnc1NN
O -0.962 2.827 -2.161
H -1.085 2.171 0.541
H -1.109 -1.006 -1.493
H -1.996 0.945 -0.381
H 1.878 2.585 -2.040
N -1.233 -1.566 -0.661
C 1.114 -0.341 2.411
S -0.219 1.741 -1.599
H 1.750 -0.009 3.219
N 0.508 0.606 1.678
H 1.238 3.218 -0.495
H 1.364 -2.443 2.769
C -0.271 0.206 0.687
C -1.003 1.272 -0.066
H 1.899 1.554 -0.577
C -0.436 -1.175 0.392
C 1.368 2.334 -1.113
O -0.030 0.534 -2.363
H -0.454 -3.387 -0.677
N 0.133 -2.107 1.148
H -2.046 -3.337 -0.401
N -1.315 -2.941 -0.978
C 0.904 -1.680 2.156